# Calculated bond strengths of COC(O)(S)CC1CC1 (isolated molecules, 298.15 K, some bonds left out, ±0.02 eV)

{"bond": "C-O", "radicals_formed": "C[O] + O[C](S)CC1CC1", "bond_dissociation_enthalpy_ev": 3.694}
{"bond": "C-O", "radicals_formed": "CO[C](S)CC1CC1 + [OH]", "bond_dissociation_enthalpy_ev": 4.168}
{"bond": "C-S", "radicals_formed": "CO[C](O)CC1CC1 + [SH]", "bond_dissociation_enthalpy_ev": 3.139}
{"bond": "C-C", "radicals_formed": "CO[C](O)S + [CH2]C1CC1", "bond_dissociation_enthalpy_ev": 3.605}
{"bond": "C-C", "radicals_formed": "[CH2]C(O)(S)OC + [CH]1CC1", "bond_dissociation_enthalpy_ev": 4.320}
{"bond": "C-H", "radicals_formed": "[CH2]OC(O)(S)CC1CC1 + [H]", "bond_dissociation_enthalpy_ev": 4.227}
{"bond": "S-H", "radicals_formed": "COC(O)([S])CC1CC1 + [H]", "bond_dissociation_enthalpy_ev": 3.849}
{"bond": "C-H", "radicals_formed": "COC(O)(S)[CH]C1CC1 + [H]", "bond_dissociation_enthalpy_ev": 4.193}
{"bond": "C-H", "radicals_formed": "COC(O)(S)C[C]1CC1 + [H]", "bond_dissociation_enthalpy_ev": 4.606}
{"bond": "C-H", "radicals_formed": "COC(O)(S)CC1[CH]C1 + [H]", "bond_dissociation_enthalpy_ev": 4.670}